## Deprotonation enthalpies, computed (gas phase, 298.15 K, from a machine-learned potential, ±0.03 eV)

### Nc1ccc(CC(=O)CC(O)Br)cc1

{"ion_formed": "Nc1ccc([CH-]C(=O)CC(O)Br)cc1", "atom": "C", "deprotonation_enthalpy_ev": 14.583}
{"ion_formed": "[NH-]c1ccc(CC(=O)CC(O)Br)cc1", "atom": "N", "deprotonation_enthalpy_ev": 15.416}

### Nc1ccc(CC(=O)CC(O)C=O)cc1

{"ion_formed": "Nc1ccc([CH-]C(=O)CC(O)C=O)cc1", "atom": "C", "deprotonation_enthalpy_ev": 14.774}
{"ion_formed": "Nc1ccc(CC(=O)C[C-](O)C=O)cc1", "atom": "C", "deprotonation_enthalpy_ev": 15.202}
{"ion_formed": "Nc1ccc(CC(=O)[CH-]C(O)C=O)cc1", "atom": "C", "deprotonation_enthalpy_ev": 15.204}
{"ion_formed": "Nc1ccc(CC(=O)CC([O-])C=O)cc1", "atom": "O", "deprotonation_enthalpy_ev": 15.257}
{"ion_formed": "[NH-]c1ccc(CC(=O)CC(O)C=O)cc1", "atom": "N", "deprotonation_enthalpy_ev": 15.508}

### Nc1ccc(CC(=O)CC(O)CC(=O)O)cc1

{"ion_formed": "Nc1ccc(CC(=O)CC(O)CC(=O)[O-])cc1", "atom": "O", "deprotonation_enthalpy_ev": 14.273}
{"ion_formed": "Nc1ccc([CH-]C(=O)CC(O)CC(=O)O)cc1", "atom": "C", "deprotonation_enthalpy_ev": 14.430}
{"ion_formed": "Nc1ccc(CC(=O)[CH-]C(O)CC(=O)O)cc1", "atom": "C", "deprotonation_enthalpy_ev": 14.752}
{"ion_formed": "[NH-]c1ccc(CC(=O)CC(O)CC(=O)O)cc1", "atom": "N", "deprotonation_enthalpy_ev": 15.100}
{"ion_formed": "Nc1ccc(CC(=O)CC(O)[CH-]C(=O)O)cc1", "atom": "C", "deprotonation_enthalpy_ev": 15.361}

### O=C(CBr)CC(O)C(=O)O

{"ion_formed": "O=C(CBr)CC(O)C(=O)[O-]", "atom": "O", "deprotonation_enthalpy_ev": 14.099}
{"ion_formed": "O=C(CBr)C[C-](O)C(=O)O", "atom": "C", "deprotonation_enthalpy_ev": 15.414}

### O=C(CBr)CC(O)Oc1ccccc1

{"ion_formed": "O=C([CH-]C(O)Oc1ccccc1)CBr", "atom": "C", "deprotonation_enthalpy_ev": 14.786}
{"ion_formed": "O=C([CH-]Br)CC(O)Oc1ccccc1", "atom": "C", "deprotonation_enthalpy_ev": 14.802}
{"ion_formed": "O=C(CBr)CC([O-])Oc1ccccc1", "atom": "O", "deprotonation_enthalpy_ev": 14.820}

### O=C(CC(O)CCl)C[N+](=O)[O-]

{"ion_formed": "O=C([CH-][N+](=O)[O-])CC(O)CCl", "atom": "C", "deprotonation_enthalpy_ev": 13.926}
{"ion_formed": "O=C([CH-]C(O)CCl)C[N+](=O)[O-]", "atom": "C", "deprotonation_enthalpy_ev": 14.555}
{"ion_formed": "O=C(CC([O-])CCl)C[N+](=O)[O-]", "atom": "O", "deprotonation_enthalpy_ev": 14.911}

### O=C(CC1CCC1)CC(O)C(F)F

{"ion_formed": "O=C([CH-]C1CCC1)CC(O)C(F)F", "atom": "C", "deprotonation_enthalpy_ev": 15.052}
{"ion_formed": "O=C([CH-]C(O)C(F)F)CC1CCC1", "atom": "C", "deprotonation_enthalpy_ev": 15.149}
{"ion_formed": "O=C(CC1CCC1)CC([O-])C(F)F", "atom": "O", "deprotonation_enthalpy_ev": 15.396}

### O=C(CC1CCC1)CC(O)c1ccncc1

{"ion_formed": "O=C([CH-]C1CCC1)CC(O)c1ccncc1", "atom": "C", "deprotonation_enthalpy_ev": 14.974}
{"ion_formed": "O=C([CH-]C(O)c1ccncc1)CC1CCC1", "atom": "C", "deprotonation_enthalpy_ev": 15.034}
{"ion_formed": "O=C(CC1CCC1)CC([O-])c1ccncc1", "atom": "O", "deprotonation_enthalpy_ev": 15.275}

### O=C(CCO)CC1CO1

{"ion_formed": "O=C([CH-]C1CO1)CCO", "atom": "C", "deprotonation_enthalpy_ev": 15.049}
{"ion_formed": "O=C([CH-]CO)CC1CO1", "atom": "C", "deprotonation_enthalpy_ev": 15.285}
{"ion_formed": "O=C(CC[O-])CC1CO1", "atom": "O", "deprotonation_enthalpy_ev": 15.684}

### O=C(CCO)CCO

{"ion_formed": "O=C([CH-]CO)CCO", "atom": "C", "deprotonation_enthalpy_ev": 15.010}
{"ion_formed": "O=C(CC[O-])CCO", "atom": "O", "deprotonation_enthalpy_ev": 15.207}

### O=C(CCO)Cc1ccc(C(F)(F)F)cc1

{"ion_formed": "O=C([CH-]c1ccc(C(F)(F)F)cc1)CCO", "atom": "C", "deprotonation_enthalpy_ev": 14.415}
{"ion_formed": "O=C([CH-]CO)Cc1ccc(C(F)(F)F)cc1", "atom": "C", "deprotonation_enthalpy_ev": 15.088}
{"ion_formed": "O=C(CC[O-])Cc1ccc(C(F)(F)F)cc1", "atom": "O", "deprotonation_enthalpy_ev": 15.433}

### O=C(CCc1ccccc1)CC(O)CCl

{"ion_formed": "O=C([CH-]Cc1ccccc1)CC(O)CCl", "atom": "C", "deprotonation_enthalpy_ev": 14.929}
{"ion_formed": "O=C([CH-]C(O)CCl)CCc1ccccc1", "atom": "C", "deprotonation_enthalpy_ev": 15.075}
{"ion_formed": "O=C(CCc1ccccc1)CC([O-])CCl", "atom": "O", "deprotonation_enthalpy_ev": 15.446}